**Conformers (calculated, gas phase, atoms numbered as in the SMILES, hydrogens last, ±0.1 kcal/mol)**

COC(=O)[C@H]1CCC[C@H](CO)[C@@H]2CCC[C@H]2C1

| conformer | shape | energy above the lowest (kcal/mol) |
| --- | --- | --- |
| 1 | C1-O2-C3-O4 0°; O2-C3-C5-C6 -60°; C8-C9-C10-O11 177°; C9-C10-O11-H31 -179° | 0.00 |
| 2 | C1-O2-C3-O4 1°; O2-C3-C5-C6 82°; C8-C9-C10-O11 67°; C9-C10-O11-H31 -75° | 0.09 |
| 3 | C1-O2-C3-O4 -2°; O2-C3-C5-C6 145°; C8-C9-C10-O11 -58°; C9-C10-O11-H31 67° | 0.38 |
| 4 | C1-O2-C3-O4 0°; O2-C3-C5-C6 -61°; C8-C9-C10-O11 176°; C9-C10-O11-H31 -179° | 0.40 |
| 5 | C1-O2-C3-O4 0°; O2-C3-C5-C6 -64°; C8-C9-C10-O11 60°; C9-C10-O11-H31 63° | 0.57 |

COC(=O)[C@H]1CCC[C@H](CO)[C@@H]2CCC[C@@H]2C1

| conformer | shape | energy above the lowest (kcal/mol) |
| --- | --- | --- |
| 1 | C1-O2-C3-O4 1°; O2-C3-C5-C6 82°; C8-C9-C10-O11 177°; C9-C10-O11-H31 -66° | 0.00 |
| 2 | C1-O2-C3-O4 1°; O2-C3-C5-C6 75°; C8-C9-C10-O11 176°; C9-C10-O11-H31 -177° | 0.14 |
| 3 | C1-O2-C3-O4 0°; O2-C3-C5-C6 -13°; C8-C9-C10-O11 75°; C9-C10-O11-H31 -67° | 0.61 |
| 4 | C1-O2-C3-O4 -2°; O2-C3-C5-C6 156°; C8-C9-C10-O11 160°; C9-C10-O11-H31 -177° | 0.94 |
| 5 | C1-O2-C3-O4 -2°; O2-C3-C5-C6 161°; C8-C9-C10-O11 -58°; C9-C10-O11-H31 76° | 1.07 |

COC(=O)[C@H]1CCC[C@@H](Cc2nnn[nH]2)CO1

| conformer | shape | energy above the lowest (kcal/mol) |
| --- | --- | --- |
| 1 | C1-O2-C3-O4 1°; O2-C3-C5-C6 64°; C8-C9-C10-C11 39°; C9-C10-C11-N12 -106°; hydrogen bond N15-H···O4 1.98 Å | 0.00 |
| 2 | C1-O2-C3-O4 -3°; O2-C3-C5-C6 -124°; C8-C9-C10-C11 48°; C9-C10-C11-N12 -115°; hydrogen bond N15-H···O17 2.09 Å | 0.66 |
| 3 | C1-O2-C3-O4 -1°; O2-C3-C5-C6 -90°; C8-C9-C10-C11 51°; C9-C10-C11-N12 -134°; hydrogen bond N15-H···O17 1.94 Å | 0.69 |
| 4 | C1-O2-C3-O4 -2°; O2-C3-C5-C6 -138°; C8-C9-C10-C11 56°; C9-C10-C11-N12 -150°; hydrogen bond N15-H···O17 1.91 Å | 3.13 |

COC(=O)[C@H]1CCC[C@H](Cl)C[C@]1(C#N)NS(=O)(=O)c1conn1

| conformer | shape | energy above the lowest (kcal/mol) |
| --- | --- | --- |
| 1 | C1-O2-C3-O4 2°; O2-C3-C5-C6 -40°; C11-C12-N15-S16 82°; C12-N15-S16-O17 -172°; N15-S16-C19-C20 -126°; hydrogen bond N15-H···O4 2.06 Å | 0.00 |
| 2 | C1-O2-C3-O4 -2°; O2-C3-C5-C6 152°; C11-C12-N15-S16 80°; C12-N15-S16-O17 -38°; N15-S16-C19-C20 -120° | 1.15 |
| 3 | C1-O2-C3-O4 0°; O2-C3-C5-C6 72°; C11-C12-N15-S16 -56°; C12-N15-S16-O17 -17°; N15-S16-C19-C20 -124°; hydrogen bond N15-H···O4 2.17 Å | 2.55 |
| 4 | C1-O2-C3-O4 0°; O2-C3-C5-C6 73°; C11-C12-N15-S16 75°; C12-N15-S16-O17 -154°; N15-S16-C19-C20 -114° | 3.52 |

COC(=O)[C@H]1CCC[C@H](Cl)C[C@@]1(C#N)NS(=O)(=O)c1conn1

| conformer | shape | energy above the lowest (kcal/mol) |
| --- | --- | --- |
| 1 | C1-O2-C3-O4 0°; O2-C3-C5-C6 98°; C11-C12-N15-S16 -48°; C12-N15-S16-O17 54°; N15-S16-C19-C20 113°; hydrogen bond N15-H···O4 1.98 Å | 0.00 |
| 2 | C1-O2-C3-O4 -1°; O2-C3-C5-C6 34°; C11-C12-N15-S16 -70°; C12-N15-S16-O17 17°; N15-S16-C19-C20 113°; hydrogen bond N15-H···O4 2.11 Å | 1.05 |
| 3 | C1-O2-C3-O4 0°; O2-C3-C5-C6 91°; C11-C12-N15-S16 -54°; C12-N15-S16-O17 -1°; N15-S16-C19-C20 122°; hydrogen bond N15-H···O4 1.85 Å | 1.52 |
| 4 | C1-O2-C3-O4 4°; O2-C3-C5-C6 -78°; C11-C12-N15-S16 -55°; C12-N15-S16-O17 -152°; N15-S16-C19-C20 -126° | 1.89 |
| 5 | C1-O2-C3-O4 3°; O2-C3-C5-C6 -83°; C11-C12-N15-S16 -41°; C12-N15-S16-O17 61°; N15-S16-C19-C20 -100° | 2.58 |

COC(=O)[C@H]1CCC[C@](F)(C(C)=O)CCN1

| conformer | shape | energy above the lowest (kcal/mol) |
| --- | --- | --- |
| 1 | C1-O2-C3-O4 -1°; O2-C3-C5-C6 -172°; C8-C9-C11-C12 97° | 0.00 |
| 2 | C1-O2-C3-O4 0°; O2-C3-C5-C6 -128°; C8-C9-C11-C12 130° | 0.11 |
| 3 | C1-O2-C3-O4 -1°; O2-C3-C5-C6 160°; C8-C9-C11-C12 112° | 0.17 |
| 4 | C1-O2-C3-O4 -1°; O2-C3-C5-C6 165°; C8-C9-C11-C12 108° | 0.17 |
| 5 | C1-O2-C3-O4 0°; O2-C3-C5-C6 52°; C8-C9-C11-C12 -172° | 1.20 |